## Computed proton affinities (gas phase, 298.15 K, ±0.5 kcal/mol)

### N#CC(CO)C(=O)NCC1CC1

{"ion_formed": "N#CC(CO)C(=[OH+])NCC1CC1", "atom": "O", "proton_affinity_kcal_per_mol": 212.2}
{"ion_formed": "[NH+]#CC(CO)C(=O)NCC1CC1", "atom": "N", "proton_affinity_kcal_per_mol": 190.2}

### N#Cc1ccc(O)nn1

{"ion_formed": "N#Cc1ccc(O)n[nH+]1", "atom": "N", "proton_affinity_kcal_per_mol": 204.3}
{"ion_formed": "N#Cc1ccc(O)[nH+]n1", "atom": "N", "proton_affinity_kcal_per_mol": 202.9}
{"ion_formed": "[NH+]#Cc1ccc(O)nn1", "atom": "N", "proton_affinity_kcal_per_mol": 187.8}
{"ion_formed": "N#Cc1ccc([OH2+])nn1", "atom": "O", "proton_affinity_kcal_per_mol": 156.1}

### C(=Cc1ccco1)OCc1ccco1

{"ion_formed": "C(=Cc1ccco1)[OH+]Cc1ccco1", "atom": "O", "proton_affinity_kcal_per_mol": 201.1}

### CSCCc1cccc(CO)c1

{"ion_formed": "C[SH+]CCc1cccc(CO)c1", "atom": "S", "proton_affinity_kcal_per_mol": 204.4}
{"ion_formed": "CSCCc1cccc(C[OH2+])c1", "atom": "O", "proton_affinity_kcal_per_mol": 201.2}

### C=CCOC(=O)c1cccc(OC)c1

{"ion_formed": "C=CCOC(=[OH+])c1cccc(OC)c1", "atom": "O", "proton_affinity_kcal_per_mol": 206.5}
{"ion_formed": "C=CC[OH+]C(=O)c1cccc(OC)c1", "atom": "O", "proton_affinity_kcal_per_mol": 186.6}
{"ion_formed": "C=CCOC(=O)c1cccc([OH+]C)c1", "atom": "O", "proton_affinity_kcal_per_mol": 186.5}

### NC(C(=O)O)C(=O)NCCO

{"ion_formed": "[NH3+]C(C(=O)O)C(=O)NCCO", "atom": "N", "proton_affinity_kcal_per_mol": 219.6}
{"ion_formed": "NC(C(=O)O)C(=[OH+])NCCO", "atom": "O", "proton_affinity_kcal_per_mol": 217.7}